Heats of reaction (computed, gas phase, 298.15 K, ±3 kJ/mol)

reaction                                                                        reaction enthalpy (kJ/mol)
CN(CCl)C1CCN=N1 + hydrogen chloride (Cl) → CN(C)C1CCN=N1 + chlorine (ClCl)      139.1
CN(C)C1CC(Cl)N=N1 + hydrogen chloride (Cl) → CN(C)C1CCN=N1 + chlorine (ClCl)    119.3
COC1CCN(C(=O)O)CC1 + water (O) → COC1CCN(C=O)CC1 + hydrogen peroxide (OO)       341.8
O=CN1CCC(OCCl)CC1 + hydrogen chloride (Cl) → COC1CCN(C=O)CC1 + chlorine (ClCl)  134.9
COC1CCN(C=O)CC1Cl + hydrogen chloride (Cl) → COC1CCN(C=O)CC1 + chlorine (ClCl)  121.7